Tautomers, computed (gas phase, 298.15 K, ±0.4 kcal/mol)

| tautomer A | tautomer B | ΔH (A to B) (kcal/mol) | ΔG (A to B) (kcal/mol) |
| --- | --- | --- | --- |
| CN=c1nc(O)cn[nH]1 | CNc1nncc(O)n1 | -9.5 | -9.1 |
| CNc1nncc(=O)[nH]1 | CNc1nncc(O)n1 | -1.8 | -1.9 |
| CN=C1N=NCC(O)=N1 | CNc1nncc(O)n1 | -28.3 | -28.2 |
| CN=c1[nH]ncc(=O)[nH]1 | CNc1nncc(O)n1 | -1.4 | -1.4 |